Computed forces (±0.009 eV/Å), one bond to hydrogen stretched or pressed. Atoms in the order of the SMILES, hydrogens last

molecule	bond	relaxed length (Å)	length (Å)	force on H, away from its neighbour (eV/Å)	energy above the relaxed shape (eV)
C=C[C@H](C)OC/C=C/CCO	C6–H19	1.098	1.428	-4.008	0.909
C=CO[C@H](/C=C/C(C)=O)C(C)=O	C6–H18	1.082	1.299	-4.218	0.558